Calculated conformers (gas phase, atoms numbered as in the SMILES, hydrogens last, machine-learned potential, ±0.1 kcal/mol)

COC(=O)[C@@H]1CC[C@]23CCC[C@@H]2O[C@@H](N)[C@@H]3SC1:

conformer: shape | relative energy (kcal/mol)
1: C1-O2-C3-O4 -2°; O2-C3-C5-C6 -82°; O13-C14-N15-H35 60° | 0.00
2: C1-O2-C3-O4 -2°; O2-C3-C5-C6 -89°; O13-C14-N15-H35 60° | 0.01
3: C1-O2-C3-O4 1°; O2-C3-C5-C6 -152°; O13-C14-N15-H35 57° | 0.46
4: C1-O2-C3-O4 1°; O2-C3-C5-C6 -171°; O13-C14-N15-H35 -64° | 1.86
5: C1-O2-C3-O4 0°; O2-C3-C5-C6 82°; O13-C14-N15-H35 -62° | 2.22

COC(=O)[C@@H]1CC[C@]23CCC[C@@H]2O[C@H](N)[C@H]3SC1:

1: C1-O2-C3-O4 5°; O2-C3-C5-C6 -170°; O13-C14-N15-H35 -58° | 0.00
2: C1-O2-C3-O4 -2°; O2-C3-C5-C6 -80°; O13-C14-N15-H35 -55° | 2.08
3: C1-O2-C3-O4 0°; O2-C3-C5-C6 -122°; O13-C14-N15-H35 -54° | 2.37
4: C1-O2-C3-O4 0°; O2-C3-C5-C6 67°; O13-C14-N15-H35 -54° | 2.57

COC(=O)[C@@H]1CC[C@@H]2[C@@H](C1)C[C@@H](OC)S[C@H]2S(N)(=O)=O:

1: C1-O2-C3-O4 1°; O2-C3-C5-C6 -162°; C11-C12-O13-C14 -166°; S15-C16-S17-N18 -35°; C16-S17-N18-H40 -65°; C3 on C5 equatorial; C16 on C8 equatorial; C11 on C9 equatorial; C7 on C8 equatorial; C10 on C9 equatorial; O13 on C12 equatorial; S17 on C16 equatorial | 0.00
2: C1-O2-C3-O4 -1°; O2-C3-C5-C6 -80°; C11-C12-O13-C14 -167°; S15-C16-S17-N18 -52°; C16-S17-N18-H40 -134°; C3 on C5 equatorial; C16 on C8 equatorial; C11 on C9 equatorial; C7 on C8 equatorial; C10 on C9 equatorial; O13 on C12 equatorial; S17 on C16 equatorial | 0.42
3: C1-O2-C3-O4 1°; O2-C3-C5-C6 -171°; C11-C12-O13-C14 -62°; S15-C16-S17-N18 -22°; C16-S17-N18-H40 -66°; hydrogen bond N18-H···O13 2.13 Å | 0.46
4: C1-O2-C3-O4 0°; O2-C3-C5-C6 72°; C11-C12-O13-C14 58°; S15-C16-S17-N18 -54°; C16-S17-N18-H40 98° | 0.63
5: C1-O2-C3-O4 -1°; O2-C3-C5-C6 -80°; C11-C12-O13-C14 -166°; S15-C16-S17-N18 77°; C16-S17-N18-H40 -63°; C3 on C5 equatorial; C16 on C8 equatorial; C11 on C9 equatorial; C7 on C8 equatorial; C10 on C9 equatorial; O13 on C12 equatorial; S17 on C16 equatorial | 1.19

COC(=O)[C@@H]1CC[C@@H]2[C@H](C1)C[C@H](OC)S[C@H]2S(N)(=O)=O:

1: C1-O2-C3-O4 1°; O2-C3-C5-C6 -164°; C11-C12-O13-C14 164°; S15-C16-S17-N18 -62°; C16-S17-N18-H40 -133°; C3 on C5 equatorial; C16 on C8 equatorial; C11 on C9 axial; C7 on C8 axial; C10 on C9 equatorial; O13 on C12 equatorial; S17 on C16 axial | 0.00
2: C1-O2-C3-O4 0°; O2-C3-C5-C6 -7°; C11-C12-O13-C14 163°; S15-C16-S17-N18 -57°; C16-S17-N18-H40 -72°; C3 on C5 equatorial; C16 on C8 equatorial; C11 on C9 axial; C7 on C8 axial; C10 on C9 equatorial; O13 on C12 equatorial; S17 on C16 axial | 0.81
3: C1-O2-C3-O4 1°; O2-C3-C5-C6 -163°; C11-C12-O13-C14 -49°; S15-C16-S17-N18 -55°; C16-S17-N18-H40 -72°; C3 on C5 equatorial; C16 on C8 equatorial; C11 on C9 axial; C7 on C8 axial; C10 on C9 equatorial; O13 on C12 equatorial; S17 on C16 axial | 1.68
4: C1-O2-C3-O4 1°; O2-C3-C5-C6 -163°; C11-C12-O13-C14 97°; S15-C16-S17-N18 -56°; C16-S17-N18-H40 -72°; C3 on C5 equatorial; C16 on C8 equatorial; C11 on C9 axial; C7 on C8 axial; C10 on C9 equatorial; O13 on C12 equatorial; S17 on C16 axial | 1.74
5: C1-O2-C3-O4 1°; O2-C3-C5-C6 -152°; C11-C12-O13-C14 163°; S15-C16-S17-N18 -175°; C16-S17-N18-H40 -116°; C3 on C5 equatorial; C16 on C8 equatorial; C11 on C9 axial; C7 on C8 axial; C10 on C9 equatorial; O13 on C12 equatorial; S17 on C16 axial | 1.76

COC(=O)[C@@H]1CC[C@H]2[C@@H](C1)C[C@@H](OC)S[C@H]2S(N)(=O)=O:

1: C1-O2-C3-O4 2°; O2-C3-C5-C6 174°; C11-C12-O13-C14 -168°; S15-C16-S17-N18 44°; C16-S17-N18-H40 -114°; C3 on C5 axial; C16 on C8 equatorial; C11 on C9 axial; C7 on C8 axial; C10 on C9 equatorial; O13 on C12 equatorial; S17 on C16 equatorial | 0.00
2: C1-O2-C3-O4 0°; O2-C3-C5-C6 176°; C11-C12-O13-C14 53°; S15-C16-S17-N18 -67°; C16-S17-N18-H40 64°; C3 on C5 axial; C16 on C8 equatorial; C11 on C9 axial; C7 on C8 axial; C10 on C9 equatorial; O13 on C12 equatorial; S17 on C16 equatorial | 0.80
3: C1-O2-C3-O4 3°; O2-C3-C5-C6 173°; C11-C12-O13-C14 -168°; S15-C16-S17-N18 173°; C16-S17-N18-H40 -115°; C3 on C5 axial; C16 on C8 equatorial; C11 on C9 axial; C7 on C8 axial; C10 on C9 equatorial; O13 on C12 equatorial; S17 on C16 equatorial | 1.48
4: C1-O2-C3-O4 0°; O2-C3-C5-C6 176°; C11-C12-O13-C14 53°; S15-C16-S17-N18 45°; C16-S17-N18-H40 -114°; C3 on C5 axial; C16 on C8 equatorial; C11 on C9 axial; C7 on C8 axial; C10 on C9 equatorial; O13 on C12 equatorial; S17 on C16 equatorial | 2.00
5: C1-O2-C3-O4 0°; O2-C3-C5-C6 -11°; C11-C12-O13-C14 50°; S15-C16-S17-N18 45°; C16-S17-N18-H40 -111°; C3 on C5 axial; C16 on C8 equatorial; C11 on C9 axial; C7 on C8 axial; C10 on C9 equatorial; O13 on C12 equatorial; S17 on C16 equatorial | 2.73

COC(=O)[C@@H]1CC[C@@H]2C[C@@H](CN)[C@@H](C(=O)c3nnns3)C[C@@H]21:

1: C1-O2-C3-O4 -1°; O2-C3-C5-C6 19°; C9-C10-C11-N12 60°; C10-C11-N12-H37 -75°; C10-C13-C14-O15 82°; C7 on C8 axial; C11 on C10 equatorial; C14 on C13 axial; C5 on C22 equatorial | 0.00
2: C1-O2-C3-O4 0°; O2-C3-C5-C6 -163°; C9-C10-C11-N12 -171°; C10-C11-N12-H37 58°; C10-C13-C14-O15 73°; C7 on C8 axial; C11 on C10 equatorial; C14 on C13 axial; C5 on C22 equatorial | 0.37
3: C1-O2-C3-O4 0°; O2-C3-C5-C6 -175°; C9-C10-C11-N12 -175°; C10-C11-N12-H37 55°; C10-C13-C14-O15 20°; C7 on C8 axial; C11 on C10 equatorial; C14 on C13 axial; C5 on C22 equatorial | 0.90
4: C1-O2-C3-O4 1°; O2-C3-C5-C6 -171°; C9-C10-C11-N12 -65°; C10-C11-N12-H37 64°; C10-C13-C14-O15 18°; C7 on C8 axial; C11 on C10 equatorial; C14 on C13 axial; C5 on C22 equatorial | 0.95
5: C1-O2-C3-O4 0°; O2-C3-C5-C6 -167°; C9-C10-C11-N12 -65°; C10-C11-N12-H37 -72°; C10-C13-C14-O15 78°; C7 on C8 axial; C11 on C10 equatorial; C14 on C13 axial; C5 on C22 equatorial | 1.41